**Conformers, calculated (gas phase, atoms numbered as in the SMILES, hydrogens last, from a machine-learned potential, ±0.4 kJ/mol)**

**C=C[C@H](S/C=C/C)c1ccc(N)cc1**

conformer	shape	ΔE (kJ/mol)
1	C1-C2-C3-S4 -111°; C2-C3-S4-C5 62°; C3-S4-C5-C6 137°; C2-C3-C8-C9 -119°; C10-C11-N12-H26 -26°	0.00
2	C1-C2-C3-S4 -110°; C2-C3-S4-C5 -172°; C3-S4-C5-C6 -136°; C2-C3-C8-C9 62°; C10-C11-N12-H26 157°	1.70
3	C1-C2-C3-S4 -1°; C2-C3-S4-C5 -75°; C3-S4-C5-C6 138°; C2-C3-C8-C9 30°; C10-C11-N12-H26 -156°	3.49
4	C1-C2-C3-S4 10°; C2-C3-S4-C5 68°; C3-S4-C5-C6 142°; C2-C3-C8-C9 -133°; C10-C11-N12-H26 157°	3.99

**C=C[C@H](S/C=C\C)c1ccc(N)cc1**

conformer	shape	ΔE (kJ/mol)
1	C1-C2-C3-S4 -115°; C2-C3-S4-C5 61°; C3-S4-C5-C6 -177°; C2-C3-C8-C9 -118°; C10-C11-N12-H26 -156°	0.00
2	C1-C2-C3-S4 -110°; C2-C3-S4-C5 -175°; C3-S4-C5-C6 -151°; C2-C3-C8-C9 -115°; C10-C11-N12-H26 157°	0.25
3	C1-C2-C3-S4 -110°; C2-C3-S4-C5 -174°; C3-S4-C5-C6 -148°; C2-C3-C8-C9 -117°; C10-C11-N12-H26 -156°	0.33
4	C1-C2-C3-S4 126°; C2-C3-S4-C5 170°; C3-S4-C5-C6 -175°; C2-C3-C8-C9 72°; C10-C11-N12-H26 157°	0.36

**C#C[C@H]1CO[C@H](O)C1**

conformer	shape	ΔE (kJ/mol)
1	O5-C6-O7-H14 55°	0.00
2	O5-C6-O7-H14 60°	3.85

**C#C[C@H]1CO[C@@H](O)C1**

conformer	shape	ΔE (kJ/mol)
1	O5-C6-O7-H14 -60°	0.00
2	O5-C6-O7-H14 62°	3.95
3	O5-C6-O7-H14 63°	9.84